**Bond strengths (calculated, isolated molecules, 298.15 K, some bonds left out, ±0.5 kcal/mol)**

NCCOC(=O)C(N)Cl:

bond	radicals formed	bond dissociation enthalpy (kcal/mol)
C-Cl	N[CH]C(=O)OCCN + chlorine atom, [Cl]	67.3
C-C	[CH2]N + [CH2]OC(=O)C(N)Cl	83.9
C-N	NCCOC(=O)[CH]Cl + amino radical, [NH2]	84.5
C-H	NCCOC(=O)[C](N)Cl + hydrogen atom, [H]	86.3
C-C	NCCO[C]=O + N[CH]Cl	86.9
C-N	amino radical, [NH2] + [CH2]COC(=O)C(N)Cl	87.4
C-H	N[CH]COC(=O)C(N)Cl + hydrogen atom, [H]	92.1
C-O	[CH2]CN + NC(Cl)C([O])=O	94.1
C-H	NC[CH]OC(=O)C(N)Cl + hydrogen atom, [H]	98.8
N-H	[NH]CCOC(=O)C(N)Cl + hydrogen atom, [H]	101.1
C-O	NCC[O] + NC(Cl)[C]=O	101.7
N-H	[NH]C(Cl)C(=O)OCCN + hydrogen atom, [H]	106.4

NCCOC(=O)C(N)F:

bond	radicals formed	bond dissociation enthalpy (kcal/mol)
C-C	[CH2]N + [CH2]OC(=O)C(N)F	83.6
C-N	amino radical, [NH2] + [CH2]COC(=O)C(N)F	87.1
C-N	NCCOC(=O)[CH]F + amino radical, [NH2]	88.6
C-H	NCCOC(=O)[C](N)F + hydrogen atom, [H]	88.7
C-C	NCCO[C]=O + N[CH]F	89.7
C-H	N[CH]COC(=O)C(N)F + hydrogen atom, [H]	91.8
C-O	[CH2]CN + NC(F)C([O])=O	93.3
C-F	N[CH]C(=O)OCCN + fluorine atom, [F]	98.2
C-H	NC[CH]OC(=O)C(N)F + hydrogen atom, [H]	98.7
C-O	NCC[O] + NC(F)[C]=O	100.6
N-H	[NH]CCOC(=O)C(N)F + hydrogen atom, [H]	101.0
N-H	[NH]C(F)C(=O)OCCN + hydrogen atom, [H]	105.9

NCCOC(=O)C(N)N:

bond	radicals formed	bond dissociation enthalpy (kcal/mol)
C-N	N[CH]C(=O)OCCN + amino radical, [NH2]	69.6
C-H	NCCOC(=O)[C](N)N + hydrogen atom, [H]	75.3
C-C	[CH2]N + [CH2]OC(=O)C(N)N	83.3
C-C	NCCO[C]=O + N[CH]N	85.0
C-N	amino radical, [NH2] + [CH2]COC(=O)C(N)N	87.3
C-H	N[CH]COC(=O)C(N)N + hydrogen atom, [H]	89.0
C-H	NC[CH]OC(=O)C(N)N + hydrogen atom, [H]	99.0
C-O	NCC[O] + NC(N)[C]=O	99.3
N-H	[NH]CCOC(=O)C(N)N + hydrogen atom, [H]	101.2
N-H	[NH]C(N)C(=O)OCCN + hydrogen atom, [H]	101.5

NCCOC(=O)C(N)O:

bond	radicals formed	bond dissociation enthalpy (kcal/mol)
C-N	NCCOC(=O)[CH]O + amino radical, [NH2]	76.0
C-H	NCCOC(=O)[C](N)O + hydrogen atom, [H]	79.2
C-O	N[CH]C(=O)OCCN + hydroxyl radical, [OH]	80.7
C-C	[CH2]N + [CH2]OC(=O)C(N)O	83.8
C-N	amino radical, [NH2] + [CH2]COC(=O)C(N)O	87.3
C-C	NCCO[C]=O + N[CH]O	88.3
C-H	N[CH]COC(=O)C(N)O + hydrogen atom, [H]	91.3
C-H	NC[CH]OC(=O)C(N)O + hydrogen atom, [H]	99.1
N-H	[NH]CCOC(=O)C(N)O + hydrogen atom, [H]	101.4
C-O	NCC[O] + NC(O)[C]=O	101.9
N-H	[NH]C(O)C(=O)OCCN + hydrogen atom, [H]	102.4
O-H	NCCOC(=O)C(N)[O] + hydrogen atom, [H]	109.7

NCOC(=O)C(N)Br:

bond	radicals formed	bond dissociation enthalpy (kcal/mol)
C-Br	N[CH]C(=O)OCN + bromine atom, [Br]	52.4
C-N	NCOC(=O)[CH]Br + amino radical, [NH2]	85.8
C-H	NCOC(=O)[C](N)Br + hydrogen atom, [H]	86.5
C-C	NCO[C]=O + N[CH]Br	87.8
C-O	[CH2]N + NC(Br)C([O])=O	91.1
C-N	amino radical, [NH2] + [CH2]OC(=O)C(N)Br	91.6
C-H	N[CH]OC(=O)C(N)Br + hydrogen atom, [H]	98.7
C-O	NC[O] + NC(Br)[C]=O	101.4
N-H	[NH]COC(=O)C(N)Br + hydrogen atom, [H]	104.0
N-H	[NH]C(Br)C(=O)OCN + hydrogen atom, [H]	104.6

NCOC(=O)C(N)C(N)=O:

bond	radicals formed	bond dissociation enthalpy (kcal/mol)
C-C	N[CH]C(=O)OCN + N[C]=O	67.1
C-C	NCO[C]=O + N[CH]C(N)=O	74.2
C-H	NCOC(=O)[C](N)C(N)=O + hydrogen atom, [H]	75.2
C-N	NCOC(=O)[CH]C(N)=O + amino radical, [NH2]	78.9
C-O	[CH2]N + NC(=O)C(N)C([O])=O	88.9
C-N	amino radical, [NH2] + [CH2]OC(=O)C(N)C(N)=O	91.6
C-H	N[CH]OC(=O)C(N)C(N)=O + hydrogen atom, [H]	98.1
C-O	NC[O] + NC(=O)C(N)[C]=O	100.8
C-N	NCOC(=O)C(N)[C]=O + amino radical, [NH2]	101.3
N-H	[NH]C(C(N)=O)C(=O)OCN + hydrogen atom, [H]	102.2
N-H	[NH]COC(=O)C(N)C(N)=O + hydrogen atom, [H]	103.8
N-H	[NH]C(=O)C(N)C(=O)OCN + hydrogen atom, [H]	116.1